Computed geometry (isolated molecules, Å, at the energy minimum):

CP(C)/C=N/OC(=O)CC1CC1, C8H14NO2P

26
CP(C)/C=N/OC(=O)CC1CC1 C8H14NO2P
H -0.376 1.403 -4.181
C -0.550 -3.273 3.474
H -0.402 3.038 -4.873
C -0.713 -1.127 2.048
O 1.350 -0.171 1.223
H -1.795 1.726 -1.255
H 2.132 2.914 -1.599
C -0.721 1.893 -1.332
H -1.823 2.425 -4.034
H 0.245 -3.620 1.426
C 0.088 -2.021 2.948
H 1.505 -3.717 2.736
H -1.562 -3.487 3.162
H 2.138 3.299 -3.326
C 1.658 2.698 -2.554
H 0.776 -1.509 3.605
C 0.535 -3.355 2.433
H -1.372 -1.714 1.407
C -0.734 2.422 -4.038
H 1.788 1.640 -2.774
C 0.162 -0.268 1.168
N 0.093 1.271 -0.573
H -1.360 -0.457 2.619
P -0.107 3.163 -2.477
O -0.643 0.409 0.288
H -0.311 -3.582 4.480

Rotational constants (GHz): 2.690, 0.256, 0.248

CP(C)/C=N\OC(=O)CC1CC1, C8H14NO2P

26
CP(C)/C=N\OC(=O)CC1CC1 C8H14NO2P
H 2.921 0.726 -4.185
C -0.300 0.584 1.197
H -2.540 1.299 2.690
C -2.881 -0.871 2.762
H -1.880 -0.483 0.261
H 0.596 0.282 -3.001
H -4.258 -0.665 1.027
H -2.426 -1.758 2.346
H 4.417 0.243 -3.396
H 2.987 -0.273 0.388
P 2.736 0.831 -1.762
C -1.755 0.435 0.836
H 4.382 -0.527 -0.671
C -2.626 0.427 2.059
C 3.293 -0.502 -0.628
C 3.333 0.146 -3.360
H 2.904 -1.477 -0.917
H -2.952 -0.859 3.838
O 0.133 0.730 2.302
O 0.617 0.572 0.173
H -4.795 0.240 2.511
C 0.974 0.418 -1.991
N 0.051 0.358 -1.109
H -2.018 1.243 0.151
H 3.069 -0.904 -3.491
C -3.980 -0.214 1.969

Rotational constants (GHz): 2.387, 0.308, 0.289

CCC(=O)Cc1ccc(C(F)(F)F)cc1, C11H11F3O

26
CCC(=O)Cc1ccc(C(F)(F)F)cc1 C11H11F3O
C 0.542 -1.213 -1.574
C -1.290 1.960 -0.537
H 0.011 -2.043 -2.037
F -3.533 1.942 2.264
H 1.108 -0.677 -2.336
H 2.268 0.094 0.036
C 2.650 -0.917 -0.128
C -0.430 -0.270 -0.906
C 1.484 -1.788 -0.528
F -2.673 3.611 1.205
C 3.402 -1.436 1.083
H -1.270 3.018 -0.752
H 3.783 -2.438 0.901
C -3.171 2.379 1.053
C -0.412 1.096 -1.179
C -1.342 -0.762 0.030
H 0.293 1.488 -1.900
O 1.275 -2.871 -0.029
H 3.306 -0.844 -1.001
F -4.297 2.503 0.334
H 2.744 -1.490 1.948
C -2.221 0.094 0.676
H -2.920 -0.290 1.404
H 4.238 -0.783 1.324
C -2.192 1.456 0.392
H -1.351 -1.820 0.257

Rotational constants (GHz): 1.366, 0.252, 0.250

CN(Cc1ccccc1)C(=O)CC=O, C11H13NO2

27
CN(Cc1ccccc1)C(=O)CC=O C11H13NO2
H 0.583 2.446 1.645
H -0.901 1.733 -3.953
C -1.347 -1.089 2.896
H 0.556 -1.512 3.736
C -0.035 1.586 1.381
C 0.093 -0.718 3.151
H -1.014 -2.391 -2.807
C 1.529 0.478 -0.169
C 0.852 -0.704 1.831
H 0.493 -1.900 -0.901
C 0.643 0.189 -1.353
C 0.248 1.206 -2.218
H -1.501 -2.065 2.406
N 0.794 0.431 1.091
H 0.135 0.221 3.695
H -1.716 -0.572 -4.331
C -0.600 0.936 -3.289
H 1.965 1.474 -0.262
H -0.732 1.385 2.185
C -0.664 -1.381 -2.641
O 1.458 -1.702 1.466
C 0.181 -1.111 -1.573
O -2.282 -0.380 3.177
C -1.058 -0.358 -3.500
H -0.618 1.836 0.493
H 2.329 -0.255 -0.101
H 0.607 2.215 -2.056

Rotational constants (GHz): 1.175, 0.401, 0.389

COc1ccc(C[C@H](F)C(=O)O)cc1, C10H11FO3

25
COc1ccc(C[C@H](F)C(=O)O)cc1 C10H11FO3
C -0.801 0.952 -0.172
O -2.023 -2.295 -1.399
H -2.078 0.402 -1.800
O 3.317 0.228 -0.198
H 2.945 0.876 -0.810
H 0.891 1.144 2.746
C 0.738 1.527 1.737
C 2.114 1.831 1.170
H 2.655 2.533 1.803
H 0.651 -1.184 2.001
H -0.877 2.008 -0.398
H -3.620 -1.221 -2.176
C -1.486 0.040 -0.975
H 0.198 2.470 1.814
C -0.029 0.536 0.905
C -2.815 -1.884 -2.496
C 0.051 -0.835 1.171
H -0.565 -2.813 0.589
C -0.622 -1.753 0.386
H -3.238 -2.790 -2.915
H -2.210 -1.381 -3.252
C 2.955 0.570 1.041
F 1.984 2.428 -0.086
O 3.262 -0.071 2.007
C -1.395 -1.319 -0.692

Rotational constants (GHz): 1.398, 0.373, 0.352

COC(=O)c1cn(/C=C/c2cc([N+](=O)[O-])ccc2O)c2c1CCC2, C17H16N2O5

40
COC(=O)c1cn(/C=C/c2cc([N+](=O)[O-])ccc2O)c2c1CCC2 C17H16N2O5
C 3.648 -3.915 0.950
H -0.819 2.649 3.201
C 2.846 -2.791 1.128
H -1.100 4.306 0.689
C -2.369 1.717 -0.635
O 3.700 -5.670 -2.742
H 4.233 -4.291 1.779
N -0.668 0.305 -0.250
C -5.116 4.012 -1.243
H 4.307 -5.426 -0.442
C 2.930 -4.039 -1.313
H -5.289 4.920 -0.676
C -1.425 3.451 1.285
C -1.788 0.530 -1.020
H -2.346 3.741 1.786
C 2.064 -2.276 0.081
H 1.591 -2.542 -2.008
H 1.377 2.133 1.193
H -5.959 3.332 -1.146
C 0.442 1.812 1.661
C -0.551 1.358 0.642
H 0.334 3.816 2.574
O -3.937 3.428 -0.683
C 2.134 -2.917 -1.155
H -2.098 -0.174 -1.772
H 0.692 1.064 2.413
C 3.695 -4.554 -0.278
O 2.295 -4.216 -3.519
H 1.502 -0.472 1.154
C -3.577 2.261 -1.253
C -1.568 2.235 0.427
N 2.979 -4.690 -2.623
H -4.964 4.239 -2.295
H -0.180 -1.452 -1.222
C 1.228 -1.100 0.321
O 2.774 -2.147 2.322
C 0.149 -0.809 -0.417
H 3.354 -2.582 2.951
C -0.332 3.003 2.293
O -4.190 1.749 -2.159

Rotational constants (GHz): 0.460, 0.094, 0.079